Conformers (calculated, isolated molecules, atoms numbered as in the SMILES, hydrogens last, from a machine-learned potential, ±0.004 eV)

C#C[C@H]1CC[C@@H](N(C)C)C[C@@H]1OC(C)=O:

conformer,shape,relative energy (eV)
1,C5-C6-N7-C8 53°; C10-C11-O12-C13 157°; C11-O12-C13-C14 -179°; C2 on C3 axial; N7 on C6 equatorial; O12 on C11 axial,0.000
2,C5-C6-N7-C8 -58°; C10-C11-O12-C13 80°; C11-O12-C13-C14 179°; C2 on C3 axial; N7 on C6 equatorial; O12 on C11 axial,0.024
3,C5-C6-N7-C8 74°; C10-C11-O12-C13 83°; C11-O12-C13-C14 179°,0.215
4,C5-C6-N7-C8 66°; C10-C11-O12-C13 84°; C11-O12-C13-C14 -178°,0.229
5,C5-C6-N7-C8 -178°; C10-C11-O12-C13 82°; C11-O12-C13-C14 179°,0.232

C#C[C@H]1CC[C@H](S(C)(=O)=O)[C@H](O)C1:

conformer,shape,relative energy (eV)
1,C5-C6-S7-C8 166°; C6-C11-O12-H25 49°; C2 on C3 equatorial; S7 on C6 equatorial; O12 on C11 axial; hydrogen bond O12-H···O9 1.94 Å,0.000
2,C5-C6-S7-C8 51°; C6-C11-O12-H25 53°; C2 on C3 equatorial; S7 on C6 equatorial; O12 on C11 axial; hydrogen bond O12-H···O10 2.01 Å,0.021
3,C5-C6-S7-C8 -53°; C6-C11-O12-H25 173°; C2 on C3 equatorial; S7 on C6 equatorial; O12 on C11 axial,0.078
4,C5-C6-S7-C8 50°; C6-C11-O12-H25 55°; hydrogen bond O12-H···O10 2.04 Å,0.202

C#C[C@H]1CC[C@H](S(C)(=O)=O)[C@@H](O)C1:

conformer,shape,relative energy (eV)
1,C5-C6-S7-C8 72°; C6-C11-O12-H25 -55°; C2 on C3 equatorial; S7 on C6 equatorial; O12 on C11 equatorial; hydrogen bond O12-H···O9 1.94 Å,0.000
2,C5-C6-S7-C8 -59°; C6-C11-O12-H25 -45°; C2 on C3 equatorial; S7 on C6 equatorial; O12 on C11 equatorial; hydrogen bond O12-H···O9 1.91 Å,0.011
3,C5-C6-S7-C8 164°; C6-C11-O12-H25 -178°; C2 on C3 equatorial; S7 on C6 equatorial; O12 on C11 equatorial,0.049
4,C5-C6-S7-C8 73°; C6-C11-O12-H25 -62°; hydrogen bond O12-H···O9 2.08 Å,0.181